Bond dissociation enthalpies, calculated (isolated molecules, 298.15 K, ±0.02 eV)

**CSC1CC(C)C(=O)O1**

bond: radicals formed; bond dissociation enthalpy (eV)
C-S: [CH3] (methyl radical) + CC1CC([S])OC1=O; 3.305
C-S: C[S] + CC1C[CH]OC1=O; 3.146
C-C: CSC1C[CH]C(=O)O1 + [CH3] (methyl radical); 3.708
C-H: [CH2]SC1CC(C)C(=O)O1 + [H] (hydrogen atom); 4.137
C-H: CS[C]1CC(C)C(=O)O1 + [H] (hydrogen atom); 4.058
C-H: CSC1[CH]C(C)C(=O)O1 + [H] (hydrogen atom); 4.309
C-H: CSC1C[C](C)C(=O)O1 + [H] (hydrogen atom); 3.939
C-H: [CH2]C1CC(SC)OC1=O + [H] (hydrogen atom); 4.439

**CSC1CC(C)OC1=O**

C-S: [CH3] (methyl radical) + CC1CC([S])C(=O)O1; 3.311
C-S: C[S] + CC1C[CH]C(=O)O1; 2.956
C-C: CSC1C[CH]OC1=O + [CH3] (methyl radical); 3.942
C-H: [CH2]SC1CC(C)OC1=O + [H] (hydrogen atom); 4.125
C-H: CS[C]1CC(C)OC1=O + [H] (hydrogen atom); 3.699
C-H: CSC1[CH]C(C)OC1=O + [H] (hydrogen atom); 4.300
C-H: CSC1C[C](C)OC1=O + [H] (hydrogen atom); 4.186
C-H: [CH2]C1CC(SC)C(=O)O1 + [H] (hydrogen atom); 4.469

**CSC1CC(F)C(=O)O1**

C-S: [CH3] (methyl radical) + O=C1OC([S])CC1F; 3.313
C-S: C[S] + O=C1O[CH]CC1F; 3.152
C-F: CSC1C[CH]C(=O)O1 + [F] (fluorine atom); 4.476
C-H: [CH2]SC1CC(F)C(=O)O1 + [H] (hydrogen atom); 4.152
C-H: CS[C]1CC(F)C(=O)O1 + [H] (hydrogen atom); 4.066
C-H: CSC1[CH]C(F)C(=O)O1 + [H] (hydrogen atom); 4.359
C-H: CSC1C[C](F)C(=O)O1 + [H] (hydrogen atom); 4.053

**CSC1CC(F)OC1=O**

C-S: [CH3] (methyl radical) + O=C1OC(F)CC1[S]; 3.310
C-S: C[S] + O=C1[CH]CC(F)O1; 2.903
C-F: CSC1C[CH]OC1=O + [F] (fluorine atom); 5.077
C-H: [CH2]SC1CC(F)OC1=O + [H] (hydrogen atom); 4.136
C-H: CS[C]1CC(F)OC1=O + [H] (hydrogen atom); 3.634
C-H: CSC1[CH]C(F)OC1=O + [H] (hydrogen atom); 4.348
C-H: CSC1C[C](F)OC1=O + [H] (hydrogen atom); 4.430